**Computed proton affinities (isolated molecules, 298.15 K, from a machine-learned potential, ±0.03 eV)**

C#Cn1nnc(OC(C(C)C)(n2cnnn2)S(C)(=O)=O)n1:

ion formed	atom	proton affinity (eV)
C#Cn1nnc(OC(C(C)C)(n2c[nH+]nn2)S(C)(=O)=O)n1	N	9.135
C#Cn1nnc(OC(C(C)C)(n2cn[nH+]n2)S(C)(=O)=O)n1	N	9.082
C#Cn1n[nH+]c(OC(C(C)C)(n2cnnn2)S(C)(=O)=O)n1	N	8.880
C#Cn1nnc(OC(C(C)C)(n2cnn[nH+]2)S(C)(=O)=O)n1	N	8.644
C#Cn1nnc(OC(C(C)C)(n2cnnn2)S(C)(=O)=[OH+])n1	O	8.640
C#Cn1nnc(OC(C(C)C)(n2cnnn2)S(C)(=O)=O)[nH+]1	N	8.400
C#Cn1nc(OC(C(C)C)(n2cnnn2)S(C)(=O)=O)n[nH+]1	N	8.130

CSc1ccc(C)s1:

ion formed	atom	proton affinity (eV)
C[SH+]c1ccc(C)s1	S	8.713